## Geometry (calculated, isolated molecules, Å, at the energy minimum)

### C=CC/C=C/[C@@H](O)CF, C7H11FO

Rotational constants (GHz): 3.375, 0.664, 0.630

20
C=CC/C=C/[C@@H](O)CF C7H11FO
H 2.1540 1.8788 1.1952
C 1.9394 0.3732 -0.3465
H 2.3322 0.8972 -2.1595
C -1.2441 -1.6811 0.5597
C -0.1886 -0.9302 -0.1861
H 1.0164 2.2990 -0.1220
H 2.9208 -0.0652 -0.1264
H 1.0312 -0.4818 1.4601
C -2.8766 0.1559 -0.0047
F 2.9765 2.4840 -0.5420
H -1.3250 -2.6926 0.1504
O 1.6887 0.3242 -1.7356
H -0.9474 -1.8019 1.6050
H -2.1017 0.7764 -0.4336
H -3.8842 0.5448 -0.0043
C -2.6059 -1.0443 0.5054
H -0.3117 -0.8258 -1.2571
H -3.4143 -1.6311 0.9269
C 0.8833 -0.3893 0.3889
C 1.9570 1.8096 0.1262

### C=CC/C=C\[C@@H](O)CO, C7H12O2

Rotational constants (GHz): 2.486, 0.900, 0.749

21
C=CC/C=C\[C@@H](O)CO C7H12O2
H -0.9470 -0.4437 -1.6925
H -0.3669 1.1224 1.6080
H 2.0293 2.1907 -0.9598
H 2.1223 -0.6702 -0.6087
C -0.0998 0.1272 1.9693
C 0.9996 -0.4659 1.1427
C -1.3501 -0.7111 2.0227
H -2.5245 -2.3274 1.3730
H -0.1037 1.4512 -0.4023
C 0.6031 0.8500 -0.9785
C 1.3025 -0.1539 -0.1208
C -0.1571 0.1795 -2.1072
H -0.8743 -2.1526 0.5577
H 0.2599 0.2681 2.9915
H -2.1010 -0.3796 2.7311
H 0.5363 -0.4571 -2.6672
C -1.5939 -1.7878 1.2778
O -0.7699 1.1302 -2.9503
H -0.0882 1.7690 -3.1765
O 1.5443 1.7082 -1.6312
H 1.5792 -1.2471 1.6214

### C=CC/C=C/[C@@H](O)OC, C7H12O2

Rotational constants (GHz): 4.692, 0.575, 0.561

21
C=CC/C=C/[C@@H](O)OC C7H12O2
C -1.8719 -1.2934 -3.1714
C 1.2570 -0.0019 1.8749
C -1.3292 -0.7711 -0.9491
C -0.1523 -0.8284 -0.0210
H -0.6455 0.8434 1.1308
H 0.9303 -0.0324 2.9165
H -1.3287 1.1404 -1.0924
C 2.1367 1.1982 1.6741
O -0.8386 -1.0935 -2.2228
C 0.0634 0.0392 0.9660
H 2.5815 1.3026 0.6904
H -2.4738 -0.3942 -3.2966
H 3.0049 2.9752 2.4002
H 1.9375 2.0492 3.5909
O -1.9937 0.4630 -0.9341
H 1.8240 -0.9141 1.6781
H -1.3898 -1.5451 -4.1107
C 2.3714 2.1239 2.6023
H 0.5361 -1.6457 -0.2005
H -2.5217 -2.1180 -2.8651
H -2.0975 -1.4974 -0.6605

### C=CC/C=C\[C@@H](O)OC, C7H12O2

Rotational constants (GHz): 2.998, 0.793, 0.744

21
C=CC/C=C\[C@@H](O)OC C7H12O2
H 0.8014 0.4739 -1.5672
H 0.3309 -2.5605 -0.8156
H 0.7648 -1.2178 1.7729
C -0.5713 -1.0841 0.0403
H -3.2964 -2.4408 1.1825
H -2.6598 -2.6297 -0.4675
O -0.2886 -1.8795 -1.0917
H 0.5970 4.0157 0.4520
C 0.8057 2.9565 0.4141
H 2.4198 0.3624 1.0506
C -2.7098 -1.9717 0.3992
H -1.0734 -0.2025 -0.3700
H 0.6581 2.3843 1.3198
C 1.2219 2.3823 -0.7135
C 0.6592 -0.7186 0.8182
H -3.1831 -1.0307 0.1064
C 1.5753 0.1570 0.4027
C 1.5276 0.9189 -0.8852
O -1.4221 -1.7353 0.9388
H 2.4949 0.8268 -1.3868
H 1.3482 2.9935 -1.6001

### C=CC/C=C/[C@@H](O)Oc1ccccc1, C12H14O2

Rotational constants (GHz): 2.053, 0.264, 0.243

28
C=CC/C=C/[C@@H](O)Oc1ccccc1 C12H14O2
H 3.3481 1.3468 -3.7862
C 0.2854 -0.8879 1.8117
C -0.8241 -0.4625 1.2105
H -1.2556 -3.8534 3.6813
H 1.0650 -1.2191 3.7489
O 0.4640 0.6090 -0.4511
H 0.6932 -2.6832 2.8740
O -1.6025 1.5212 0.1242
H -1.3728 -0.1991 -0.8494
H -1.8013 -0.6729 1.6281
H -1.3536 1.5330 -2.2604
H -1.4097 -0.8340 4.1611
H 1.2408 -0.6676 1.3525
C -1.6454 -2.9050 4.0273
C -0.8577 0.3422 -0.0528
H -1.2564 1.9625 0.9051
C -0.3323 1.4585 -2.5986
C 1.3208 1.8073 -4.3336
H -0.7769 2.1851 -4.5588
C 0.0049 1.8432 -3.8951
H 2.7579 0.6426 -1.4827
C 1.9983 0.9853 -2.1706
C -0.9874 -1.7684 3.8070
C 2.3180 1.3793 -3.4605
H -2.5854 -2.9182 4.5592
C 0.3219 -1.6779 3.0899
C 0.6729 1.0201 -1.7417
H 1.5700 2.1130 -5.3391

### C=CC/C=C\[C@@H](O)[S@@](C)=O, C7H12O2S

Rotational constants (GHz): 1.877, 0.695, 0.565

22
C=CC/C=C\[C@@H](O)[S@@](C)=O C7H12O2S
H 0.4516 1.6460 -0.3079
C 0.1667 -0.7336 -1.6378
O -2.1074 -1.7459 -2.4429
H 0.5039 -0.3534 2.5813
H 1.7042 -1.9049 -0.6655
O 0.5487 -1.2795 -2.8623
H 2.4349 -0.3517 0.9591
H -0.2740 -1.4276 -3.3573
H -1.4326 -0.1352 0.6559
C 0.2674 0.6908 2.7377
C 1.1598 1.3614 0.4725
C 0.5293 1.6153 1.8147
C -2.0989 -0.3887 -0.1684
C 1.2394 -0.9270 -0.6302
H -3.0397 -0.7718 0.2170
H 2.0075 2.0448 0.3644
H -2.2790 0.4703 -0.8127
H 0.2742 2.6490 2.0188
C 1.6497 -0.0389 0.2800
H -0.1898 0.9614 3.6781
S -1.3558 -1.6860 -1.1549
H -0.1601 0.3053 -1.7396